Reaction enthalpies from bond strengths, calculated (isolated molecules, 298.15 K, bond dissociation enthalpies in kJ/mol, machine-learned potential, ±1.9 kJ/mol)

Nc1c[nH]nn1 + chloromethane, CCl → methane, C + Nc1nn[nH]c1Cl
Broken: H-C in Nc1c[nH]nn1 509, C-Cl in chloromethane, CCl 350
Formed: H-C in methane, C 438, C-Cl in Nc1nn[nH]c1Cl 425
ΔH = 859 - 863 = -4 kJ/mol